# Bond strengths of CC(c1cc2ccccc2cn1)C1CCC2CCCC2CC1 (computed, gas phase, 298.15 K, ±0.7 kcal/mol)

| bond | radicals formed | bond dissociation enthalpy (kcal/mol) |
| --- | --- | --- |
| C-C | methyl radical, [CH3] + [CH](c1cc2ccccc2cn1)C1CCC2CCCC2CC1 | 76.3 |
| C-C | C[CH]C1CCC2CCCC2CC1 + [c]1cc2ccccc2cn1 | 100.4 |
| C-C | C[CH]c1cc2ccccc2cn1 + [CH]1CCC2CCCC2CC1 | 71.9 |
| C-H | [CH2]C(c1cc2ccccc2cn1)C1CCC2CCCC2CC1 + hydrogen atom, [H] | 101.8 |
| C-H | C[C](c1cc2ccccc2cn1)C1CCC2CCCC2CC1 + hydrogen atom, [H] | 86.3 |
| C-H | CC(c1[c]c2ccccc2cn1)C1CCC2CCCC2CC1 + hydrogen atom, [H] | 113.0 |
| C-H | CC(c1cc2[c]cccc2cn1)C1CCC2CCCC2CC1 + hydrogen atom, [H] | 113.1 |
| C-H | CC(c1cc2c[c]ccc2cn1)C1CCC2CCCC2CC1 + hydrogen atom, [H] | 112.9 |
| C-H | CC(c1cc2cc[c]cc2cn1)C1CCC2CCCC2CC1 + hydrogen atom, [H] | 113.3 |
| C-H | CC(c1cc2ccc[c]c2cn1)C1CCC2CCCC2CC1 + hydrogen atom, [H] | 113.6 |
| C-H | CC(c1cc2ccccc2[c]n1)C1CCC2CCCC2CC1 + hydrogen atom, [H] | 105.7 |
| C-H | CC([C]1CCC2CCCC2CC1)c1cc2ccccc2cn1 + hydrogen atom, [H] | 94.5 |
| C-H | CC(c1cc2ccccc2cn1)C1[CH]CC2CCCC2CC1 + hydrogen atom, [H] | 96.5 |
| C-H | CC(c1cc2ccccc2cn1)C1C[CH]C2CCCC2CC1 + hydrogen atom, [H] | 96.3 |
| C-H | CC(c1cc2ccccc2cn1)C1CC[C]2CCCC2CC1 + hydrogen atom, [H] | 93.0 |
| C-H | CC(c1cc2ccccc2cn1)C1CCC2[CH]CCC2CC1 + hydrogen atom, [H] | 97.1 |
| C-H | CC(c1cc2ccccc2cn1)C1CCC2C[CH]CC2CC1 + hydrogen atom, [H] | 96.5 |